Proton affinities, calculated (isolated molecules, 298.15 K, ±2 kJ/mol):

CC(C)(C)C(CB(O)O)=NO:

ion formed,atom,proton affinity (kJ/mol)
CC(C)(C)C(CB(O)O)=[NH+]O,N,921

O=C(O)c1ccncc1Cl:

ion formed,atom,proton affinity (kJ/mol)
O=C(O)c1cc[nH+]cc1Cl,N,893
OC(=[OH+])c1ccncc1Cl,O,810
O=C([OH2+])c1ccncc1Cl,O,716

CSN1CCN(C(C)(C)C)CC1:

ion formed,atom,proton affinity (kJ/mol)
CSN1CC[NH+](C(C)(C)C)CC1,N,980
CS[NH+]1CCN(C(C)(C)C)CC1,N,939
C[SH+]N1CCN(C(C)(C)C)CC1,S,866